## Proton affinities (calculated, gas phase, 298.15 K, machine-learned potential, ±0.5 kcal/mol)

### CC(=S)S

ion formed	atom	proton affinity (kcal/mol)
CC(S)=[SH+]	S	199.6
CC(=S)[SH2+]	S	175.1

### CC(=S)[Si](C)(C)C

ion formed	atom	proton affinity (kcal/mol)
CC(=[SH+])[Si](C)(C)C	S	208.4

### CC(=S)c1ccc(C(F)(F)F)cc1

ion formed	atom	proton affinity (kcal/mol)
CC(=[SH+])c1ccc(C(F)(F)F)cc1	S	202.6

### CC(=S)c1ccc(C)cc1

ion formed	atom	proton affinity (kcal/mol)
CC(=[SH+])c1ccc(C)cc1	S	213.1

### CC(=S)c1ccc(N)cc1

ion formed	atom	proton affinity (kcal/mol)
CC(=[SH+])c1ccc(N)cc1	S	223.8
CC(=S)c1ccc([NH3+])cc1	N	205.4

### CC(=S)c1ccco1

ion formed	atom	proton affinity (kcal/mol)
CC(=[SH+])c1ccco1	S	212.6